Conformers, computed (isolated molecules, atoms numbered as in the SMILES, hydrogens last, ±0.4 kJ/mol)

CN[C@@H]1S[C@H](C(=O)O)C[C@@H](F)[C@H](C=O)C[C@@H]1CO

{"conformer": "1", "shape": "C1-N2-C3-S4 -162°; S4-C5-C6-O7 115°; C5-C6-O8-H25 180°; C10-C12-C13-O14 -11°; C15-C16-C17-O18 167°; hydrogen bond O18-H···N2 1.96 Å", "relative_energy_kj_per_mol": 0.00}
{"conformer": "2", "shape": "C1-N2-C3-S4 -79°; S4-C5-C6-O7 -93°; C5-C6-O8-H25 -177°; C10-C12-C13-O14 -171°; C15-C16-C17-O18 -63°", "relative_energy_kj_per_mol": 7.64}
{"conformer": "3", "shape": "C1-N2-C3-S4 -57°; S4-C5-C6-O7 103°; C5-C6-O8-H25 -180°; C10-C12-C13-O14 132°; C15-C16-C17-O18 171°; hydrogen bond N2-H···O18 2.09 Å", "relative_energy_kj_per_mol": 13.45}
{"conformer": "4", "shape": "C1-N2-C3-S4 -65°; S4-C5-C6-O7 110°; C5-C6-O8-H25 -180°; C10-C12-C13-O14 -117°; C15-C16-C17-O18 -78°", "relative_energy_kj_per_mol": 15.90}
{"conformer": "5", "shape": "C1-N2-C3-S4 -169°; S4-C5-C6-O7 -119°; C5-C6-O8-H25 -179°; C10-C12-C13-O14 130°; C15-C16-C17-O18 57°", "relative_energy_kj_per_mol": 21.48}

CN[C@@H]1S[C@@H](Cl)[C@@]2(/C=C\[C@@H](N)O)[C@H](C)S[C@@]12C(C)C

{"conformer": "1", "shape": "C1-N2-C3-S4 -67°; C5-C7-C8-C9 78°; C8-C9-C10-N11 126°; C9-C10-N11-H29 57°; C9-C10-O12-H31 73°", "relative_energy_kj_per_mol": 0.00}
{"conformer": "2", "shape": "C1-N2-C3-S4 -66°; C5-C7-C8-C9 -32°; C8-C9-C10-N11 -43°; C9-C10-N11-H29 -61°; C9-C10-O12-H31 -35°; hydrogen bond N2-H···N11 2.15 Å", "relative_energy_kj_per_mol": 2.45}
{"conformer": "3", "shape": "C1-N2-C3-S4 -64°; C5-C7-C8-C9 -10°; C8-C9-C10-N11 169°; C9-C10-N11-H29 38°; C9-C10-O12-H31 -160°", "relative_energy_kj_per_mol": 4.32}
{"conformer": "4", "shape": "C1-N2-C3-S4 50°; C5-C7-C8-C9 76°; C8-C9-C10-N11 128°; C9-C10-N11-H29 56°; C9-C10-O12-H31 76°", "relative_energy_kj_per_mol": 6.18}
{"conformer": "5", "shape": "C1-N2-C3-S4 -72°; C5-C7-C8-C9 -3°; C8-C9-C10-N11 135°; C9-C10-N11-H29 -170°; C9-C10-O12-H31 -73°", "relative_energy_kj_per_mol": 18.77}

CN[C@@H]1S[C@@H](Cl)[C@]2(/C=C\[C@H](N)O)[C@H](C)S[C@@]12C(C)C

{"conformer": "1", "shape": "C1-N2-C3-S4 -68°; C5-C7-C8-C9 144°; C8-C9-C10-N11 -129°; C9-C10-N11-H29 -175°; C9-C10-O12-H31 -76°", "relative_energy_kj_per_mol": 0.00}
{"conformer": "2", "shape": "C1-N2-C3-S4 -66°; C5-C7-C8-C9 -88°; C8-C9-C10-N11 -111°; C9-C10-N11-H29 -173°; C9-C10-O12-H31 -62°", "relative_energy_kj_per_mol": 0.04}
{"conformer": "3", "shape": "C1-N2-C3-S4 -72°; C5-C7-C8-C9 141°; C8-C9-C10-N11 -130°; C9-C10-N11-H29 -173°; C9-C10-O12-H31 -72°", "relative_energy_kj_per_mol": 14.85}